**Calculated torsional profiles of C#CC[C@@H]1CC[C@@H](SC)C1 (gas phase, the rest relaxed at each angle, atoms numbered as in the SMILES, hydrogens last, machine-learned potential, ±0.1 kcal/mol)**

| C2-C3-C4-C5 angle (degrees) | relative energy (kcal/mol) |
| --- | --- |
| -150 | 1.8 |
| -120 | 3.6 |
| -90 | 1.5 |
| -60 | 0.1 |
| -30 | 2.3 |
| 0 | 4.3 |
| 30 | 2.0 |
| 60 | 0.0 |
| 90 | 2.2 |
| 120 | 4.4 |
| 150 | 2.0 |
| 180 | 0.0 |